Geometry of C=C[C@H]1C[C@H](CO)[C@H]2C[C@H](C)CCS[C@@]12C=O, C14H22O2S, computed (gas phase, Å, at the energy minimum):

Rotational constants (GHz): 0.511, 0.402, 0.301

39
C14H22O2S
H 0.8144 -2.3277 3.1062
C 0.8469 -1.8134 2.1458
C -0.0748 0.9795 -2.8371
H -2.4787 -2.0432 0.5350
H -3.0591 0.1013 0.5538
C 2.4882 -0.5517 0.5864
C -0.9512 -0.4524 0.4533
H -2.5542 1.8358 -1.4262
H 1.9832 1.0729 -0.6925
H -0.4165 0.0179 -3.2357
C -1.9463 1.7752 1.2009
S -0.5517 -0.6648 2.2136
C -0.4883 1.0933 -1.3892
C -2.8677 2.1666 2.0792
H 0.3916 -0.8590 -1.1475
C 1.4815 0.5016 0.0949
C -2.1030 0.5748 0.3162
O -0.8938 -2.6567 -0.5475
H -1.0341 2.3528 1.0957
O -0.6650 2.0601 -3.5475
H 3.4378 -0.0182 0.6909
C 2.7119 -1.6607 -0.4388
C 2.1911 -1.1197 1.9748
H 2.9766 -1.8415 2.2188
H 1.2667 1.2095 0.9002
H 1.0168 1.0129 -2.9190
H 2.9246 -1.2424 -1.4241
H 2.2569 -0.3181 2.7137
H -0.4069 1.9986 -4.4679
H -0.1737 2.0774 -1.0312
H 3.5610 -2.2793 -0.1476
H 1.8430 -2.3109 -0.5391
H -3.7843 1.6069 2.2155
H -2.3693 0.1162 -1.7798
H 0.6630 -2.5620 1.3741
C -1.4891 -1.8249 0.0964
C 0.1717 0.0030 -0.5134
C -1.9910 0.9418 -1.1684
H -2.7281 3.0485 2.6869